## Enthalpies of isomers (computed, gas phase, 298.15 K)

### C11H12O3 (±0.2 kcal/mol)

| isomer | ΔH relative to the lowest isomer listed (kcal/mol) |
| --- | --- |
| O=C[C@H](/C=C/Oc1ccccc1)CO | 1.3 |
| O=C[C@H](/C=C\Oc1ccccc1)CO | 0.0 |

### C10H18BrNOS (±0.2 kcal/mol)

| isomer | ΔH relative to the lowest isomer listed (kcal/mol) |
| --- | --- |
| CCO[C@H]1CCC[C@]2(Br)N[C@@H](S)C[C@@H]12 | 7.3 |
| CCO[C@H]1CCC[C@@]2(Br)N[C@H](S)C[C@H]12 | 2.6 |
| CCO[C@H]1CCC[C@]2(Br)N[C@H](S)C[C@H]12 | 1.6 |
| CCO[C@H]1CCC[C@]2(Br)N[C@@H](S)C[C@H]12 | 0.0 |

### C9H14O2 (±0.5 kcal/mol)

| isomer | ΔH relative to the lowest isomer listed (kcal/mol) |
| --- | --- |
| C1C[C@H]2[C@@H](CC[C@H]3O[C@@H]23)CO1 | 46.0 |
| COc1cocc1C(C)(C)C | 44.5 |
| C1C[C@H]2C[C@@H]3OCC[C@H]3[C@H]2O1 | 42.7 |
| CC(C)(C)c1cocc1CO | 35.9 |
| CC(=O)C[C@H]1CC[C@H]1C(C)=O | 32.9 |
| O=C(O)[C@@H]1C[C@@H]2CCC[C@@H]2C1 | 0.0 |